**Computed reaction thermochemistry (isolated molecules, 298.15 K, machine-learned potential, ±0.8 kcal/mol)**

reaction	type	heat of reaction (kcal/mol)	ΔG (kcal/mol)	log10 K
C=Cc1cc2cccc(C(C)=O)c2[nH]1 + hydroxylamine (NO) → C=Cc1cc2cccc(C(C)=NO)c2[nH]1 + water (O)	oxime formation	-8.9	-7.5	5.5